# Conformers, calculated (gas phase, atoms numbered as in the SMILES, hydrogens last, ±0.1 kcal/mol)

## NC[C@H]1CC[C@H](Cl)C[C@@H](B(O)O)C1

conformer: shape, ΔE (kcal/mol)
1: H14-N1-C2-C3 75°; N1-C2-C3-C4 -71°; C8-C9-B10-O11 35°; C9-B10-O11-H27 177°; C9-B10-O12-H28 4°, 0.00
2: H14-N1-C2-C3 -70°; N1-C2-C3-C4 58°; C8-C9-B10-O11 176°; C9-B10-O11-H27 179°; C9-B10-O12-H28 1°, 0.03
3: H14-N1-C2-C3 -69°; N1-C2-C3-C4 168°; C8-C9-B10-O11 113°; C9-B10-O11-H27 3°; C9-B10-O12-H28 -3°, 0.74
4: H14-N1-C2-C3 -70°; N1-C2-C3-C4 167°; C8-C9-B10-O11 170°; C9-B10-O11-H27 175°; C9-B10-O12-H28 -175°, 2.00
5: H14-N1-C2-C3 -68°; N1-C2-C3-C4 58°; C8-C9-B10-O11 -168°; C9-B10-O11-H27 -179°; C9-B10-O12-H28 179°, 2.46

## NC[C@H]1CC[C@@H](Cl)C[C@@H](B(O)O)C1

1: H14-N1-C2-C3 -173°; N1-C2-C3-C4 64°; C8-C9-B10-O11 10°; C9-B10-O11-H27 -1°; C9-B10-O12-H28 -179°, 0.00
2: H14-N1-C2-C3 77°; N1-C2-C3-C4 -60°; C8-C9-B10-O11 -164°; C9-B10-O11-H27 2°; C9-B10-O12-H28 -2°, 3.46
3: H14-N1-C2-C3 56°; N1-C2-C3-C4 66°; C8-C9-B10-O11 -74°; C9-B10-O11-H27 177°; C9-B10-O12-H28 -178°, 3.52
4: H14-N1-C2-C3 -76°; N1-C2-C3-C4 66°; C8-C9-B10-O11 -164°; C9-B10-O11-H27 -177°; C9-B10-O12-H28 178°, 3.70
5: H14-N1-C2-C3 -171°; N1-C2-C3-C4 64°; C8-C9-B10-O11 -164°; C9-B10-O11-H27 -178°; C9-B10-O12-H28 179°, 3.70

## CCO[C@H]1CC[C@H]2C[C@H](F)C[C@@H](N)[C@H]2O1

1: C1-C2-O3-C4 -174°; C2-O3-C4-C5 176°; C11-C12-N13-H33 -170°, 0.00
2: C1-C2-O3-C4 82°; C2-O3-C4-C5 159°; C11-C12-N13-H33 -171°, 1.48
3: C1-C2-O3-C4 175°; C2-O3-C4-C5 81°; C11-C12-N13-H33 71°, 2.96
4: C1-C2-O3-C4 -83°; C2-O3-C4-C5 173°; C11-C12-N13-H33 173°, 4.14
5: C1-C2-O3-C4 -176°; C2-O3-C4-C5 173°; C11-C12-N13-H33 167°, 4.20

## CCO[C@H]1CC[C@@H]2C[C@H](F)C[C@H](N)[C@H]2O1

1: C1-C2-O3-C4 -175°; C2-O3-C4-C5 173°; C11-C12-N13-H33 -175°; O3 on C4 equatorial; C8 on C7 equatorial; C12 on C14 equatorial; C6 on C7 equatorial; F10 on C9 equatorial; N13 on C12 equatorial; O15 on C14 equatorial, 0.00
2: C1-C2-O3-C4 103°; C2-O3-C4-C5 175°; C11-C12-N13-H33 65°; O3 on C4 equatorial; C8 on C7 equatorial; C12 on C14 equatorial; C6 on C7 equatorial; F10 on C9 equatorial; N13 on C12 equatorial; O15 on C14 equatorial, 0.71
3: C1-C2-O3-C4 -83°; C2-O3-C4-C5 170°; C11-C12-N13-H33 63°; O3 on C4 equatorial; C8 on C7 equatorial; C12 on C14 equatorial; C6 on C7 equatorial; F10 on C9 equatorial; N13 on C12 equatorial; O15 on C14 equatorial, 0.85
4: C1-C2-O3-C4 77°; C2-O3-C4-C5 158°; C11-C12-N13-H33 178°; O3 on C4 equatorial; C8 on C7 equatorial; C12 on C14 equatorial; C6 on C7 equatorial; F10 on C9 equatorial; N13 on C12 equatorial; O15 on C14 equatorial, 1.25
5: C1-C2-O3-C4 -166°; C2-O3-C4-C5 -57°; C11-C12-N13-H33 -57°; O3 on C4 equatorial; C8 on C7 equatorial; C12 on C14 equatorial; C6 on C7 equatorial; F10 on C9 equatorial; N13 on C12 equatorial; O15 on C14 equatorial, 2.28

## CCO[C@H]1CC[C@@H]2C[C@H](F)C[C@@H](N)[C@H]2O1

1: C1-C2-O3-C4 -175°; C2-O3-C4-C5 173°; C11-C12-N13-H33 175°; O3 on C4 equatorial; C8 on C7 equatorial; C12 on C14 equatorial; C6 on C7 equatorial; F10 on C9 equatorial; N13 on C12 axial; O15 on C14 equatorial, 0.00
2: C1-C2-O3-C4 -79°; C2-O3-C4-C5 172°; C11-C12-N13-H33 174°; O3 on C4 equatorial; C8 on C7 equatorial; C12 on C14 equatorial; C6 on C7 equatorial; F10 on C9 equatorial; N13 on C12 axial; O15 on C14 equatorial, 1.20
3: C1-C2-O3-C4 -165°; C2-O3-C4-C5 -56°; C11-C12-N13-H33 -66°; O3 on C4 equatorial; C8 on C7 equatorial; C12 on C14 equatorial; C6 on C7 equatorial; F10 on C9 equatorial; N13 on C12 axial; O15 on C14 equatorial, 2.46
4: C1-C2-O3-C4 -179°; C2-O3-C4-C5 170°; C11-C12-N13-H33 178°, 3.62
5: C1-C2-O3-C4 -166°; C2-O3-C4-C5 -57°; C11-C12-N13-H33 62°; O3 on C4 equatorial; C8 on C7 equatorial; C12 on C14 equatorial; C6 on C7 equatorial; F10 on C9 equatorial; N13 on C12 axial; O15 on C14 equatorial, 4.04

## NC(=O)c1cccc(NC(=O)CO)c1

1: H15-N1-C2-O3 -165°; N1-C2-C4-C5 -164°; C7-C8-N9-C10 167°; C8-N9-C10-O11 2°; N9-C10-C12-O13 -8°; hydrogen bond N9-H···O13 2.11 Å, 0.00
2: H15-N1-C2-O3 167°; N1-C2-C4-C5 168°; C7-C8-N9-C10 -174°; C8-N9-C10-O11 -1°; N9-C10-C12-O13 -9°; hydrogen bond N9-H···O13 2.10 Å, 0.07
3: H15-N1-C2-O3 -160°; N1-C2-C4-C5 19°; C7-C8-N9-C10 -2°; C8-N9-C10-O11 0°; N9-C10-C12-O13 1°; hydrogen bond N9-H···O13 2.03 Å, 0.18
4: H15-N1-C2-O3 -157°; N1-C2-C4-C5 -158°; C7-C8-N9-C10 5°; C8-N9-C10-O11 0°; N9-C10-C12-O13 10°; hydrogen bond N9-H···O13 2.11 Å, 1.22
5: H15-N1-C2-O3 -10°; N1-C2-C4-C5 -157°; C7-C8-N9-C10 6°; C8-N9-C10-O11 1°; N9-C10-C12-O13 -177°; hydrogen bond O13-H···O11 2.00 Å, 1.51